Computed isomers (isolated molecules, 298.15 K):

**C14H15N4OPS (±0.9 kcal/mol)**

isomer	ΔH relative to the lowest isomer listed (kcal/mol)
CP(C)C(=O)c1cc(NCc2nsc3ccccc23)n[nH]1	9.0
Cc1c[nH]cc1NC(=O)c1ccc(P(C)C)c2snnc12	0.0

**C7H10O6S (±0.2 kcal/mol)**

isomer	ΔH relative to the lowest isomer listed (kcal/mol)
COC(=O)[C@@H]1C[C@H](S(C)(=O)=O)OC1=O	2.2
COC(=O)[C@@H]1C[C@@H](S(C)(=O)=O)OC1=O	0.0

**C10H18OS (±0.5 kcal/mol)**

isomer	ΔH relative to the lowest isomer listed (kcal/mol)
C=C[C@@H](COC)S/C=C/C(C)C	40.6
C=C[C@@H](S/C=C\COC)C(C)C	40.3
C=C[C@@H](OC/C=C/SC)C(C)C	37.1
C=C[C@@H](CCO)C[C@@H](C=C)SC	33.4
C=C[C@@H](S)OC/C=C/C(C)(C)C	33.1
C=C[C@@H](O/C=C/SC)C(C)(C)C	33.0
C=CO[C@@H](/C=C\SC)C(C)(C)C	29.6
C=C[C@@H](CCO)S/C=C\C(C)C	29.6
C=C[C@@H](S/C=C\CO)C(C)(C)C	29.0
CSC/C=C/C(=O)CC(C)(C)C	9.7
CSCC(=O)/C=C/CC(C)(C)C	8.6
C=C(C)CC(=O)SCC(C)(C)C	0.0

**C6H9FNO2P (±0.2 kcal/mol)**

isomer	ΔH relative to the lowest isomer listed (kcal/mol)
C[P@@](CF)[C@H]1OC[C@H](C#N)O1	0.6
C[P@@](CF)[C@@H]1OC[C@H](C#N)O1	0.1
C[P@@](CF)[C@@H]1OC[C@@H](C#N)O1	0.1
C[P@@](CF)[C@H]1OC[C@@H](C#N)O1	0.0